**Conformers, calculated (isolated molecules, atoms numbered as in the SMILES, hydrogens last, ±0.1 kcal/mol)**

**C[Si](C)(C)[C@@H]1CC[C@@H]1C[C@]1(NO)CCN[C@@H]2ONC[C@H]21**

conformer: shape | relative energy (kcal/mol)
- 1: C1-Si2-C5-C6 47°; C7-C8-C9-C10 77°; C8-C9-C10-N11 56°; C9-C10-N11-O12 45°; C10-N11-O12-H39 134°; C9 on C10 equatorial; N11 on C10 axial; O17 on C16 equatorial; C19 on C20 equatorial | 0.00
- 2: C1-Si2-C5-C6 -67°; C7-C8-C9-C10 145°; C8-C9-C10-N11 -58°; C9-C10-N11-O12 -49°; C10-N11-O12-H39 -127°; C9 on C10 equatorial; N11 on C10 axial; O17 on C16 equatorial; C19 on C20 equatorial | 1.16
- 3: C1-Si2-C5-C6 -71°; C7-C8-C9-C10 72°; C8-C9-C10-N11 62°; C9-C10-N11-O12 -71°; C10-N11-O12-H39 -125°; C9 on C10 equatorial; N11 on C10 axial; O17 on C16 equatorial; C19 on C20 equatorial | 1.62
- 4: C1-Si2-C5-C6 167°; C7-C8-C9-C10 90°; C8-C9-C10-N11 -53°; C9-C10-N11-O12 175°; C10-N11-O12-H39 128°; C9 on C10 equatorial; N11 on C10 axial; O17 on C16 equatorial; C19 on C20 equatorial | 3.75
- 5: C1-Si2-C5-C6 -168°; C7-C8-C9-C10 152°; C8-C9-C10-N11 176°; C9-C10-N11-O12 -58°; C10-N11-O12-H39 -128°; C9 on C10 equatorial; N11 on C10 axial; O17 on C16 equatorial; C19 on C20 equatorial | 4.22

**C[Si](C)(C)[C@@H]1CC[C@@H]1C[C@]1(NO)CCN[C@H]2ONC[C@@H]21**

- 1: C1-Si2-C5-C6 49°; C7-C8-C9-C10 59°; C8-C9-C10-N11 -67°; C9-C10-N11-O12 -50°; C10-N11-O12-H39 -123°; C9 on C10 axial; N11 on C10 equatorial; O17 on C16 equatorial; C19 on C20 equatorial | 0.00
- 2: C1-Si2-C5-C6 -72°; C7-C8-C9-C10 77°; C8-C9-C10-N11 63°; C9-C10-N11-O12 57°; C10-N11-O12-H39 126° | 0.14
- 3: C1-Si2-C5-C6 171°; C7-C8-C9-C10 72°; C8-C9-C10-N11 59°; C9-C10-N11-O12 -70°; C10-N11-O12-H39 -122°; C9 on C10 axial; N11 on C10 equatorial; O17 on C16 equatorial; C19 on C20 equatorial | 0.96
- 4: C1-Si2-C5-C6 -70°; C7-C8-C9-C10 89°; C8-C9-C10-N11 -38°; C9-C10-N11-O12 -68°; C10-N11-O12-H39 119° | 1.49
- 5: C1-Si2-C5-C6 -70°; C7-C8-C9-C10 89°; C8-C9-C10-N11 177°; C9-C10-N11-O12 78°; C10-N11-O12-H39 -127° | 3.09

**C[Si](C)(C)[C@@H]1CC[C@H]1OC(=O)[C@@H]1CCC[C@@H](C(F)F)[C@H]1CCO**

- 1: C1-Si2-C5-C6 -167°; C7-C8-O9-C10 -170°; C8-O9-C10-O11 0°; O9-C10-C12-C13 -75°; C15-C16-C17-F18 -153°; C10 on C12 equatorial; C17 on C16 axial; C21 on C20 equatorial; hydrogen bond O23-H···O11 2.07 Å | 0.00
- 2: C1-Si2-C5-C6 160°; C7-C8-O9-C10 -83°; C8-O9-C10-O11 5°; O9-C10-C12-C13 74°; C15-C16-C17-F18 67°; C10 on C12 equatorial; C17 on C16 axial; C21 on C20 equatorial | 0.12
- 3: C1-Si2-C5-C6 -49°; C7-C8-O9-C10 -172°; C8-O9-C10-O11 3°; O9-C10-C12-C13 76°; C15-C16-C17-F18 66°; C10 on C12 equatorial; C17 on C16 axial; C21 on C20 equatorial | 0.39
- 4: C1-Si2-C5-C6 -69°; C7-C8-O9-C10 -81°; C8-O9-C10-O11 1°; O9-C10-C12-C13 -119°; C15-C16-C17-F18 -51°; C10 on C12 equatorial; C17 on C16 axial; C21 on C20 equatorial | 0.86
- 5: C1-Si2-C5-C6 47°; C7-C8-O9-C10 -82°; C8-O9-C10-O11 4°; O9-C10-C12-C13 -129°; C15-C16-C17-F18 -165°; C10 on C12 equatorial; C17 on C16 axial; C21 on C20 equatorial | 1.69

**C[Si](C)(C)[C@@H]1CC[C@@]2(C[C@@H](Cl)c3ncns3)CCC[C@H]2N1**

- 1: C1-Si2-C5-C6 52°; C7-C8-C9-C10 45°; C8-C9-C10-Cl11 67°; C9-C10-C12-N13 65°; Si2 on C5 equatorial; C9 on C8 axial; C17 on C8 equatorial; C19 on C20 axial | 0.00
- 2: C1-Si2-C5-C6 53°; C7-C8-C9-C10 -91°; C8-C9-C10-Cl11 162°; C9-C10-C12-N13 -36°; Si2 on C5 equatorial; C9 on C8 axial; C17 on C8 equatorial; C19 on C20 axial | 1.91
- 3: C1-Si2-C5-C6 72°; C7-C8-C9-C10 57°; C8-C9-C10-Cl11 -76°; C9-C10-C12-N13 65°; Si2 on C5 equatorial; C9 on C8 axial; C17 on C8 equatorial; C19 on C20 axial | 2.17
- 4: C1-Si2-C5-C6 -166°; C7-C8-C9-C10 45°; C8-C9-C10-Cl11 65°; C9-C10-C12-N13 -13°; Si2 on C5 equatorial; C9 on C8 axial; C17 on C8 equatorial; C19 on C20 axial | 2.64
- 5: C1-Si2-C5-C6 -179°; C7-C8-C9-C10 -60°; C8-C9-C10-Cl11 94°; C9-C10-C12-N13 -34°; Si2 on C5 equatorial; C9 on C8 axial; C17 on C8 equatorial; C19 on C20 axial | 3.01